**Computed bond lengths and angles (gas phase, atoms numbered as in the SMILES, hydrogens last)**

C(=N/[C@@H]1c2ccccc2S[C@H]2SCC[C@H]21)/c1nnn[nH]1:

bond: length (Å)
C1=N2: 1.273
N2-C3: 1.454
C3-C4: 1.512
C4:C5: 1.393
C5:C6: 1.392
C6:C7: 1.391
C7:C8: 1.390
C8:C9: 1.393
C9-S10: 1.765
S10-C11: 1.830
C11-S12: 1.811
S12-C13: 1.820
C13-C14: 1.517
C14-C15: 1.525
C1-C16: 1.470
C16:N17: 1.320
N17:N18: 1.352
N18:N19: 1.293
N19:N20: 1.339
C15-C3: 1.537
N20:C16: 1.346
C9:C4: 1.405
C15-C11: 1.535
C1-H21: 1.085
C3-H22: 1.099
C5-H23: 1.081
C6-H24: 1.080
C7-H25: 1.081
C8-H26: 1.081
C11-H27: 1.088
C13-H28: 1.087
C13-H29: 1.089
C14-H30: 1.093
C14-H31: 1.090
C15-H32: 1.093
N20-H33: 1.009

angle: value (degrees)
N2-C1-C16: 129.6
C1-N2-C3: 119.7
N2-C3-C4: 113.1
N2-C3-C15: 108.5
C4-C3-C15: 113.1
C3-C4-C5: 123.9
C3-C4-C9: 116.8
C5-C4-C9: 119.1
C4-C5-C6: 120.3
C5-C6-C7: 120.2
C6-C7-C8: 120.1
C7-C8-C9: 119.8
C8-C9-S10: 121.8
C8-C9-C4: 120.4

C=Cc1ccnc(OC)n1:

bond: length (Å)
C1=C2: 1.335
C2-C3: 1.467
C3:C4: 1.387
C4:C5: 1.391
C5:N6: 1.326
N6:C7: 1.339
C7-O8: 1.335
O8-C9: 1.425
C7:N10: 1.323
N10:C3: 1.344
C1-H11: 1.080
C1-H12: 1.079
C2-H13: 1.083
C4-H14: 1.079
C5-H15: 1.083
C9-H16: 1.088
C9-H17: 1.084
C9-H18: 1.088

angle: value (degrees)
C1-C2-C3: 123.6
C2-C3-C4: 120.8
C2-C3-N10: 118.2
C4-C3-N10: 121.0
C3-C4-C5: 116.9
C4-C5-N6: 123.1
C5-N6-C7: 114.8
N6-C7-O8: 113.3
N6-C7-N10: 127.8
O8-C7-N10: 118.9
C7-O8-C9: 116.5
C7-N10-C3: 116.4

N[C@@H](C=O)C[SiH3]:

bond: length (Å)
N1-C2: 1.449
C2-C3: 1.514
C3=O4: 1.206
C2-C5: 1.532
C5-Si6: 1.881
N1-H7: 1.014
N1-H8: 1.012
C2-H9: 1.095
C3-H10: 1.106
C5-H11: 1.092
C5-H12: 1.094
Si6-H13: 1.472
Si6-H14: 1.479
Si6-H15: 1.476

angle: value (degrees)
N1-C2-C3: 114.7
N1-C2-C5: 109.9
C3-C2-C5: 108.8
C2-C3-O4: 124.0
C2-C5-Si6: 111.2

N#Cc1ccc([C@@H](O)CCN)cc1:

bond: length (Å)
N1#C2: 1.158
C2-C3: 1.434
C3:C4: 1.397
C4:C5: 1.385
C5:C6: 1.395
C6-C7: 1.508
C7-O8: 1.410
C7-C9: 1.531
C9-C10: 1.522
C10-N11: 1.470
C6:C12: 1.392
C12:C13: 1.388
C13:C3: 1.395
C4-H14: 1.080
C5-H15: 1.083
C7-H16: 1.099
O8-H17: 0.972
C9-H18: 1.094
C9-H19: 1.091
C10-H20: 1.094
C10-H21: 1.091
N11-H22: 1.011
N11-H23: 1.012
C12-H24: 1.079
C13-H25: 1.080

angle: value (degrees)
N1-C2-C3: 179.8
C2-C3-C4: 119.9
C2-C3-C13: 120.1
C4-C3-C13: 120.1
C3-C4-C5: 119.5
C4-C5-C6: 120.9
C5-C6-C7: 119.7
C5-C6-C12: 119.3
C7-C6-C12: 121.0
C6-C7-O8: 109.0
C6-C7-C9: 110.4
O8-C7-C9: 111.8
C7-C9-C10: 113.2
C9-C10-N11: 110.6

CC[C@@H]1C[C@@H]([Si](C)(C)C)[C@](C)(C#N)[C@]1(CCO)C(=O)CC(N)=O:

bond: length (Å)
C1-C2: 1.524
C2-C3: 1.524
C3-C4: 1.538
C4-C5: 1.550
C5-Si6: 1.890
Si6-C7: 1.869
Si6-C8: 1.868
Si6-C9: 1.874
C5-C10: 1.555
C10-C11: 1.539
C10-C12: 1.469
C12#N13: 1.158
C10-C14: 1.572
C14-C15: 1.534
C15-C16: 1.526
C16-O17: 1.420
C14-C18: 1.540
C18=O19: 1.215
C18-C20: 1.520
C20-C21: 1.524
C21-N22: 1.353
C21=O23: 1.218
C14-C3: 1.559
C1-H24: 1.091
C1-H25: 1.088
C1-H26: 1.089
C2-H27: 1.092
C2-H28: 1.091
C3-H29: 1.095
C4-H30: 1.091
C4-H31: 1.092
C5-H32: 1.091
C7-H33: 1.091
C7-H34: 1.091
C7-H35: 1.091
C8-H36: 1.091
C8-H37: 1.091
C8-H38: 1.091
C9-H39: 1.092
C9-H40: 1.089
C9-H41: 1.091
C11-H42: 1.087
C11-H43: 1.088
C11-H44: 1.088
C15-H45: 1.089
C15-H46: 1.092
C16-H47: 1.090
C16-H48: 1.090
O17-H49: 0.962
C20-H50: 1.092
C20-H51: 1.082
N22-H52: 1.006
N22-H53: 1.004

angle: value (degrees)
C1-C2-C3: 111.4
C2-C3-C4: 113.4
C2-C3-C14: 118.3
C4-C3-C14: 104.8
C3-C4-C5: 107.2
C4-C5-Si6: 114.1
C4-C5-C10: 104.6
Si6-C5-C10: 120.7
C5-Si6-C7: 104.8
C5-Si6-C8: 110.3
C5-Si6-C9: 113.5
C7-Si6-C8: 109.6
C7-Si6-C9: 108.0
C8-Si6-C9: 110.4

CS(=O)(=O)C/N=C\CC#N:

bond: length (Å)
C1-S2: 1.761
S2=O3: 1.436
S2=O4: 1.431
S2-C5: 1.793
C5-N6: 1.442
N6=C7: 1.271
C7-C8: 1.516
C8-C9: 1.460
C9#N10: 1.156
C1-H11: 1.086
C1-H12: 1.086
C1-H13: 1.088
C5-H14: 1.094
C5-H15: 1.088
C7-H16: 1.086
C8-H17: 1.090
C8-H18: 1.091

angle: value (degrees)
C1-S2-O3: 108.4
C1-S2-O4: 109.2
C1-S2-C5: 103.7
O3-S2-O4: 120.2
O3-S2-C5: 107.2
O4-S2-C5: 106.9
S2-C5-N6: 110.6
C5-N6-C7: 119.4
N6-C7-C8: 127.3
C7-C8-C9: 111.2
C8-C9-N10: 178.4